Computed conformers (gas phase, atoms numbered as in the SMILES, hydrogens last, from a machine-learned potential, ±0.004 eV)

COC(=S)CC1CC1

{"conformer": "1", "shape": "C1-O2-C3-S4 1°; O2-C3-C5-C6 74°; C3-C5-C6-C7 150°", "relative_energy_ev": 0.000}
{"conformer": "2", "shape": "C1-O2-C3-S4 -1°; O2-C3-C5-C6 -90°; C3-C5-C6-C7 150°", "relative_energy_ev": 0.008}
{"conformer": "3", "shape": "C1-O2-C3-S4 -1°; O2-C3-C5-C6 -89°; C3-C5-C6-C7 -47°", "relative_energy_ev": 0.062}

COC(=S)CCC(=O)O

{"conformer": "1", "shape": "C1-O2-C3-S4 0°; O2-C3-C5-C6 -79°; C3-C5-C6-C7 178°; C5-C6-C7-O8 -1°; C6-C7-O9-H17 180°", "relative_energy_ev": 0.000}
{"conformer": "2", "shape": "C1-O2-C3-S4 3°; O2-C3-C5-C6 25°; C3-C5-C6-C7 61°; C5-C6-C7-O8 4°; C6-C7-O9-H17 -180°", "relative_energy_ev": 0.009}
{"conformer": "3", "shape": "C1-O2-C3-S4 -1°; O2-C3-C5-C6 25°; C3-C5-C6-C7 -76°; C5-C6-C7-O8 -29°; C6-C7-O9-H17 177°", "relative_energy_ev": 0.017}
{"conformer": "4", "shape": "C1-O2-C3-S4 -4°; O2-C3-C5-C6 -78°; C3-C5-C6-C7 65°; C5-C6-C7-O8 -115°; C6-C7-O9-H17 -179°", "relative_energy_ev": 0.034}
{"conformer": "5", "shape": "C1-O2-C3-S4 2°; O2-C3-C5-C6 69°; C3-C5-C6-C7 60°; C5-C6-C7-O8 -110°; C6-C7-O9-H17 -177°", "relative_energy_ev": 0.039}

COC(=S)CCC(C)=O

{"conformer": "1", "shape": "C1-O2-C3-S4 -1°; O2-C3-C5-C6 -173°; C3-C5-C6-C7 68°; C5-C6-C7-C8 -157°", "relative_energy_ev": 0.000}
{"conformer": "2", "shape": "C1-O2-C3-S4 0°; O2-C3-C5-C6 -81°; C3-C5-C6-C7 178°; C5-C6-C7-C8 179°", "relative_energy_ev": 0.069}
{"conformer": "3", "shape": "C1-O2-C3-S4 -3°; O2-C3-C5-C6 -25°; C3-C5-C6-C7 -61°; C5-C6-C7-C8 174°", "relative_energy_ev": 0.087}
{"conformer": "4", "shape": "C1-O2-C3-S4 -2°; O2-C3-C5-C6 -67°; C3-C5-C6-C7 -59°; C5-C6-C7-C8 -57°", "relative_energy_ev": 0.107}
{"conformer": "5", "shape": "C1-O2-C3-S4 0°; O2-C3-C5-C6 -86°; C3-C5-C6-C7 -178°; C5-C6-C7-C8 88°", "relative_energy_ev": 0.132}

COC(=S)CCO

{"conformer": "1", "shape": "C1-O2-C3-S4 1°; O2-C3-C5-C6 -175°; C3-C5-C6-O7 -69°; C5-C6-O7-H15 70°", "relative_energy_ev": 0.000}
{"conformer": "2", "shape": "C1-O2-C3-S4 0°; O2-C3-C5-C6 62°; C3-C5-C6-O7 -75°; C5-C6-O7-H15 51°", "relative_energy_ev": 0.087}
{"conformer": "3", "shape": "C1-O2-C3-S4 -2°; O2-C3-C5-C6 -102°; C3-C5-C6-O7 57°; C5-C6-O7-H15 60°", "relative_energy_ev": 0.115}
{"conformer": "4", "shape": "C1-O2-C3-S4 0°; O2-C3-C5-C6 -81°; C3-C5-C6-O7 179°; C5-C6-O7-H15 70°", "relative_energy_ev": 0.121}
{"conformer": "5", "shape": "C1-O2-C3-S4 0°; O2-C3-C5-C6 -91°; C3-C5-C6-O7 -179°; C5-C6-O7-H15 -68°", "relative_energy_ev": 0.131}